Electron affinities of radicals (calculated, gas phase, 298.15 K, from a machine-learned potential, ±0.5 kcal/mol):

radical: anion; electron affinity (kcal/mol)
C#CC1CCCC[C]1C=O: C#CC1CCCC[C-]1C=O; 42.8
C#CC1CCCCC1C[O]: C#CC1CCCCC1C[O-]; 46.1
[C]#CC1CCCCC1C(F)(F)F: [C-]#CC1CCCCC1C(F)(F)F; 73.9
[C]#CC1CCCCC1C=O: [C-]#CC1CCCCC1C=O; 75.0
[C]#CC1CCCCC1Cl: [C-]#CC1CCCCC1Cl; 75.2
[C]#CC1CCCCC1Br: [C-]#CC1CCCCC1Br; 76.1
[C]#CC1CCCCC1CO: [C-]#CC1CCCCC1CO; 77.1